**Computed electron affinities of radicals (isolated molecules, 298.15 K, machine-learned potential, ±0.6 kcal/mol)**

radical: anion | electron affinity (kcal/mol)
CO[CH]C(=O)c1cccc(C)c1: CO[CH-]C(=O)c1cccc(C)c1 | 39.2
CC(=O)CC=CC(=O)O[CH]C(N)=O: CC(=O)CC=CC(=O)O[CH-]C(N)=O | 45.6
CC(=O)[CH]C=CC(=O)OCC(N)=O: CC(=O)[CH-]C=CC(=O)OCC(N)=O | 65.4
[CH2]C(=O)CC=CC(=O)OCC(N)=O: [CH2-]C(=O)CC=CC(=O)OCC(N)=O | 66.3
CC(=O)CC=CC(=O)OCC([NH])=O: CC(=O)CC=CC(=O)OCC([NH-])=O | 77.9